## Calculated bonds broken and formed (isolated molecules, 298.15 K, bond dissociation enthalpies in kcal/mol, from a machine-learned potential, ±0.5 kcal/mol)

CC(C)(C)CC(=O)F + ClCl -> Cl + CC(C)(C)C(Cl)C(=O)F
Broken: H-C in CC(C)(C)CC(=O)F 93.9, Cl-Cl in ClCl 57.8
Formed: H-Cl in Cl 103.0, C-Cl in CC(C)(C)C(Cl)C(=O)F 73.5
ΔH = 151.7 - 176.5 = -24.8 kcal/mol